Computed vibrations (isolated molecules, harmonic)

CC(=O)N[C@@H]1C[C@H](C#N)C[C@]1(Br)Cc1ccccc1, C15H17BrN2O

Frequencies (harmonic, cm-1): 20, 23, 26, 51, 62, 77, 81, 88, 136, 169, 175, 198, 227, 249, 263, 295, 328, 377, 414, 414, 451, 461, 468, 514, 553, 583, 591, 626, 629, 633, 671, 713, 735, 773, 791, 835, 860, 865, 894, 925, 941, 957, 988, 992, 1006, 1008, 1018, 1020, 1042, 1050, 1060, 1063, 1102, 1124, 1132, 1148, 1174, 1199, 1201, 1235, 1239, 1240, 1262, 1277, 1300, 1328, 1337, 1343, 1360, 1362, 1370, 1380, 1409, 1472, 1481, 1486, 1489, 1495, 1497, 1534, 1542, 1632, 1654, 1753, 2284, 3051, 3058, 3059, 3093, 3101, 3113, 3117, 3144, 3146, 3148, 3154, 3166, 3180, 3189, 3197, 3208, 3622
Zero-point energy: 771.4 kJ/mol
Entropy at 298.15 K (vibrations below 60 cm^-1 counted as 60): 592.2 J/(mol K)
Rotational constants (GHz): 0.377, 0.220, 0.204

C=C(C)COC(=O)CCC(=O)O, C8H12O4

Frequencies (harmonic, cm-1): 14, 39, 42, 62, 84, 117, 162, 189, 220, 260, 306, 336, 398, 439, 507, 508, 554, 584, 638, 644, 699, 728, 830, 841, 913, 929, 971, 981, 999, 1009, 1027, 1064, 1085, 1090, 1165, 1208, 1251, 1263, 1268, 1325, 1328, 1389, 1417, 1423, 1438, 1459, 1460, 1467, 1486, 1502, 1509, 1713, 1792, 1817, 3037, 3059, 3067, 3076, 3103, 3117, 3121, 3134, 3135, 3147, 3237, 3773
Zero-point energy: 514.1 kJ/mol
Entropy at 298.15 K (vibrations below 60 cm^-1 counted as 60): 483.1 J/(mol K)
Rotational constants (GHz): 2.269, 0.392, 0.368

Cc1ccc([C@@H](O)/C=C/C(=O)C(N)=O)cc1, C12H13NO3

Frequencies (harmonic, cm-1): 14, 20, 26, 38, 56, 103, 116, 145, 188, 234, 245, 267, 290, 305, 324, 356, 390, 405, 416, 462, 521, 553, 559, 612, 640, 652, 679, 732, 749, 807, 835, 850, 856, 890, 911, 959, 970, 991, 1009, 1026, 1040, 1066, 1082, 1115, 1128, 1150, 1199, 1217, 1226, 1242, 1282, 1312, 1322, 1336, 1369, 1402, 1415, 1419, 1445, 1495, 1504, 1552, 1598, 1626, 1663, 1681, 1734, 1777, 2987, 3041, 3107, 3129, 3166, 3167, 3171, 3185, 3190, 3238, 3602, 3747, 3842
Zero-point energy: 605.1 kJ/mol
Entropy at 298.15 K (vibrations below 60 cm^-1 counted as 60): 540.6 J/(mol K)
Rotational constants (GHz): 1.158, 0.207, 0.198

Cc1ccc([C@@H](O)/C=C\C(=O)C(N)=O)cc1, C12H13NO3

Frequencies (harmonic, cm-1): 16, 18, 32, 50, 72, 86, 138, 154, 184, 233, 249, 292, 306, 338, 348, 361, 394, 413, 421, 480, 515, 532, 544, 585, 648, 653, 670, 717, 741, 797, 828, 843, 859, 865, 881, 970, 991, 1008, 1024, 1040, 1044, 1065, 1075, 1083, 1123, 1131, 1199, 1214, 1219, 1243, 1275, 1303, 1334, 1367, 1372, 1391, 1418, 1446, 1458, 1497, 1502, 1551, 1597, 1624, 1662, 1670, 1725, 1777, 3039, 3083, 3106, 3128, 3161, 3171, 3172, 3191, 3200, 3218, 3602, 3747, 3834
Zero-point energy: 606.0 kJ/mol
Entropy at 298.15 K (vibrations below 60 cm^-1 counted as 60): 536.2 J/(mol K)
Rotational constants (GHz): 0.933, 0.263, 0.230

NCOCc1ccnnc1, C6H9N3O

Frequencies (harmonic, cm-1): 33, 70, 104, 119, 200, 288, 316, 366, 378, 458, 523, 614, 681, 761, 830, 850, 854, 945, 950, 997, 1002, 1033, 1051, 1071, 1110, 1140, 1183, 1194, 1259, 1259, 1278, 1316, 1363, 1395, 1409, 1454, 1487, 1511, 1532, 1602, 1641, 1679, 2974, 3003, 3015, 3060, 3168, 3192, 3228, 3530, 3619
Zero-point energy: 407.3 kJ/mol
Entropy at 298.15 K (vibrations below 60 cm^-1 counted as 60): 404.6 J/(mol K)
Rotational constants (GHz): 4.463, 0.605, 0.538

COC(=O)O/N=C(\C=O)NC(=O)OC(=O)c1nnn[nH]1, C7H6N6O7

Frequencies (harmonic, cm-1): 21, 29, 43, 59, 69, 73, 91, 119, 125, 138, 157, 163, 176, 194, 221, 246, 299, 306, 308, 351, 389, 492, 505, 550, 583, 624, 628, 650, 662, 696, 736, 740, 759, 780, 789, 863, 901, 940, 977, 1000, 1008, 1060, 1072, 1080, 1104, 1118, 1190, 1206, 1230, 1240, 1270, 1288, 1325, 1390, 1393, 1475, 1484, 1500, 1509, 1543, 1581, 1680, 1752, 1809, 1852, 1868, 3074, 3089, 3163, 3195, 3570, 3656
Zero-point energy: 438.0 kJ/mol
Entropy at 298.15 K (vibrations below 60 cm^-1 counted as 60): 593.6 J/(mol K)
Rotational constants (GHz): 0.409, 0.322, 0.196